Computed conformers of C#C[C@@H](F)CC(F)F (gas phase, atoms numbered as in the SMILES, hydrogens last, ±0.1 kcal/mol):

conformer: shape, ΔE (kcal/mol)
1: C2-C3-C5-C6 179°; C3-C5-C6-F7 180°, 0.00
2: C2-C3-C5-C6 62°; C3-C5-C6-F7 61°, 0.59
3: C2-C3-C5-C6 -61°; C3-C5-C6-F7 77°, 1.86
4: C2-C3-C5-C6 -56°; C3-C5-C6-F7 -73°, 2.04
5: C2-C3-C5-C6 166°; C3-C5-C6-F7 61°, 2.22